Reaction enthalpies from bond strengths (calculated, isolated molecules, 298.15 K, bond dissociation enthalpies in kJ/mol, ±2 kJ/mol)

CC(C)(CO)CF + S -> CS + CC(CO)CF; broken C-C in CC(C)(CO)CF 371, S-H in S 380; formed C-S in CS 311, C-H in CC(CO)CF 410; ΔH 751 - 721 = 30 kJ/mol

CC(C)(CO)CO + Cl -> CC(C)(CO)CCl + O; broken C-O in CC(C)(CO)CO 401, Cl-H in Cl 431; formed C-Cl in CC(C)(CO)CCl 359, O-H in O 496; ΔH 832 - 855 = -23 kJ/mol

CC(C)(CO)Cc1ccccc1 + Br -> BrCc1ccccc1 + CC(C)CO; broken C-C in CC(C)(CO)Cc1ccccc1 318, Br-H in Br 365; formed C-Br in BrCc1ccccc1 245, C-H in CC(C)CO 406; ΔH 683 - 651 = 32 kJ/mol

CC(C)(CS(C)(=O)=O)C(N)=O + ClCl -> CC(C)(Cl)CS(C)(=O)=O + NC(=O)Cl; broken C-C in CC(C)(CS(C)(=O)=O)C(N)=O 346, Cl-Cl in ClCl 242; formed C-Cl in CC(C)(Cl)CS(C)(=O)=O 336, C-Cl in NC(=O)Cl 353; ΔH 588 - 689 = -101 kJ/mol

CC(C)(CS)C(N)=O + Br -> SCBr + CC(C)C(N)=O; broken C-C in CC(C)(CS)C(N)=O 317, Br-H in Br 365; formed C-Br in SCBr 261, C-H in CC(C)C(N)=O 381; ΔH 682 - 642 = 40 kJ/mol